**Vibrations (computed, isolated molecules, harmonic)**

O=[N+]([O-])c1nc(B(O)OCCc2ccc3ccccc3c2)no1, C14H12BN3O5

Vibrational wavenumbers, cm⁻¹: 29, 46, 50, 54, 63, 72, 97, 116, 150, 161, 193, 230, 255, 266, 269, 316, 326, 397, 410, 433, 452, 471, 478, 485, 523, 535, 560, 571, 592, 603, 625, 628, 671, 706, 748, 759, 781, 782, 783, 833, 840, 862, 875, 901, 911, 925, 960, 969, 974, 986, 987, 1000, 1015, 1037, 1042, 1081, 1133, 1148, 1160, 1174, 1194, 1218, 1222, 1239, 1278, 1290, 1293, 1307, 1367, 1383, 1391, 1399, 1400, 1404, 1417, 1454, 1474, 1483, 1505, 1508, 1545, 1551, 1605, 1618, 1626, 1645, 1680, 3050, 3070, 3103, 3128, 3159, 3173, 3173, 3179, 3190, 3194, 3207, 3858
Zero-point energy: 678.8 kJ/mol
Entropy at 298.15 K (vibrations below 60 cm^-1 counted as 60): 589.6 J/(mol K)
Rotational constants (GHz): 0.398, 0.267, 0.224

O=CC[C@@H](O)C(=O)O, C4H6O4

Vibrational wavenumbers, cm⁻¹: 56, 85, 166, 186, 254, 352, 404, 504, 531, 566, 660, 699, 742, 782, 907, 932, 972, 1100, 1154, 1202, 1234, 1265, 1321, 1390, 1400, 1417, 1439, 1454, 1764, 1847, 2973, 3036, 3046, 3096, 3698, 3784
Zero-point energy: 277.7 kJ/mol
Entropy at 298.15 K (vibrations below 60 cm^-1 counted as 60): 372.1 J/(mol K)
Rotational constants (GHz): 4.449, 1.303, 1.066

O=C/C=C/C=C/[SiH3], C5H8OSi

Vibrational wavenumbers, cm⁻¹: 62, 90, 124, 149, 216, 216, 330, 332, 443, 584, 640, 649, 802, 816, 884, 944, 955, 972, 984, 1014, 1038, 1125, 1155, 1204, 1294, 1318, 1332, 1417, 1613, 1676, 1745, 2253, 2254, 2261, 2925, 3120, 3138, 3147, 3185
Zero-point energy: 289.5 kJ/mol
Entropy at 298.15 K (vibrations below 60 cm^-1 counted as 60): 385.9 J/(mol K)
Rotational constants (GHz): 18.934, 0.568, 0.555